## Calculated deprotonation enthalpies of COC=CCC(N)=O (isolated molecules, 298.15 K, machine-learned potential, ±1.9 kJ/mol)

ion formed: atom, deprotonation enthalpy (kJ/mol)
COC=CCC([NH-])=O: N, 1503.5
COC=C[CH-]C(N)=O: C, 1518.6